**Isomers (calculated, isolated molecules, 298.15 K)**

C10H15NO2 (±0.2 kcal/mol):

| isomer | enthalpy above the lowest of these (kcal/mol) |
| --- | --- |
| C=CC/C=N/OC(=O)CC1CCC1 | 0.0 |
| C=CC/C=N\OC(=O)CC1CCC1 | 0.5 |

C12H14O (±0.6 kcal/mol):

| isomer | enthalpy above the lowest of these (kcal/mol) |
| --- | --- |
| C=CCCc1cccc(C(C)=O)c1 | 0.0 |
| CC(=O)Cc1cccc(C2CC2)c1 | 6.3 |
| CC#Cc1cccc(CCOC)c1 | 34.9 |
| c1cc(CC2CC2)cc([C@H]2CO2)c1 | 36.2 |

C12H14O2S2 (±0.3 kcal/mol):

| isomer | enthalpy above the lowest of these (kcal/mol) |
| --- | --- |
| C=C[C@H](S/C=C/c1ccccc1)S(C)(=O)=O | 0.0 |
| C=C[C@H](S/C=C\c1ccccc1)S(C)(=O)=O | 1.5 |

C11H14 (±0.2 kcal/mol):

| isomer | enthalpy above the lowest of these (kcal/mol) |
| --- | --- |
| CC/C=C/Cc1ccccc1 | 0.0 |
| CC/C=C\Cc1ccccc1 | 1.4 |

C10H12N4O5S (±0.3 kcal/mol):

| isomer | enthalpy above the lowest of these (kcal/mol) |
| --- | --- |
| CN[C@]1(S)CNc2ncccc2[C@]1(OC(=O)O)[N+](=O)[O-] | 0.0 |
| CN[C@]1(S)CNc2ncccc2[C@@]1(OC(=O)O)[N+](=O)[O-] | 1.9 |

C7H17N3O5S (±0.3 kcal/mol):

| isomer | enthalpy above the lowest of these (kcal/mol) |
| --- | --- |
| CO[C@H]1CN[C@H]([C@H](N)OCS(N)(=O)=O)OC1 | 0.0 |
| CO[C@H]1CN[C@H]([C@@H](N)OCS(N)(=O)=O)OC1 | 3.2 |
| CO[C@H]1CN[C@@H]([C@H](N)OCS(N)(=O)=O)OC1 | 4.2 |